# Calculated conformers (isolated molecules, atoms numbered as in the SMILES, hydrogens last, machine-learned potential, ±0.4 kJ/mol)

## C#CCCSSCCO

conformer	shape	relative energy (kJ/mol)
1	C2-C3-C4-S5 -59°; C3-C4-S5-S6 -60°; C4-S5-S6-C7 94°; S5-S6-C7-C8 66°; S6-C7-C8-O9 60°	0.00
2	C2-C3-C4-S5 178°; C3-C4-S5-S6 -66°; C4-S5-S6-C7 -79°; S5-S6-C7-C8 -62°; S6-C7-C8-O9 82°	5.56
3	C2-C3-C4-S5 -88°; C3-C4-S5-S6 63°; C4-S5-S6-C7 92°; S5-S6-C7-C8 -65°; S6-C7-C8-O9 -58°	6.08
4	C2-C3-C4-S5 179°; C3-C4-S5-S6 -177°; C4-S5-S6-C7 -94°; S5-S6-C7-C8 65°; S6-C7-C8-O9 57°	6.27
5	C2-C3-C4-S5 -68°; C3-C4-S5-S6 177°; C4-S5-S6-C7 -87°; S5-S6-C7-C8 -69°; S6-C7-C8-O9 -61°	7.36

## CC(C)(C)CC(=O)NCCO

conformer	shape	relative energy (kJ/mol)
1	C1-C2-C5-C6 174°; C2-C5-C6-O7 75°; C5-C6-N8-C9 177°; C6-N8-C9-C10 -82°; N8-C9-C10-O11 56°; hydrogen bond O11-H···O7 1.98 Å	0.00
2	C1-C2-C5-C6 -68°; C2-C5-C6-O7 72°; C5-C6-N8-C9 -178°; C6-N8-C9-C10 -69°; N8-C9-C10-O11 83°; hydrogen bond O11-H···O7 1.85 Å	0.87
3	C1-C2-C5-C6 55°; C2-C5-C6-O7 75°; C5-C6-N8-C9 172°; C6-N8-C9-C10 72°; N8-C9-C10-O11 -82°; hydrogen bond O11-H···O7 1.86 Å	1.35
4	C1-C2-C5-C6 176°; C2-C5-C6-O7 75°; C5-C6-N8-C9 172°; C6-N8-C9-C10 -84°; N8-C9-C10-O11 -62°	5.26
5	C1-C2-C5-C6 51°; C2-C5-C6-O7 69°; C5-C6-N8-C9 175°; C6-N8-C9-C10 -79°; N8-C9-C10-O11 -59°	5.83

## CN(CO[C@@H](O)[C@@H]1N[C@H](/C=N/O)[C@@H]2CCCO[C@H]21)c1ccccc1

conformer	shape	relative energy (kJ/mol)
1	C1-N2-C3-O4 103°; N2-C3-O4-C5 -66°; C3-O4-C5-O6 64°; O4-C5-O6-H31 65°; O4-C5-C7-N8 -50°; C9 on C13 equatorial; C7 on C18 equatorial; hydrogen bond O6-H···N11 1.91 Å	0.00
2	C1-N2-C3-O4 82°; N2-C3-O4-C5 173°; C3-O4-C5-O6 64°; O4-C5-O6-H31 83°; O4-C5-C7-N8 -73°; C9 on C13 equatorial; C7 on C18 equatorial; hydrogen bond O6-H···N8 2.18 Å; hydrogen bond O6-H···N11 2.28 Å	9.68
3	C1-N2-C3-O4 80°; N2-C3-O4-C5 -174°; C3-O4-C5-O6 66°; O4-C5-O6-H31 82°; O4-C5-C7-N8 -72°; C9 on C13 equatorial; C7 on C18 equatorial; hydrogen bond O6-H···N8 2.18 Å; hydrogen bond O6-H···N11 2.28 Å	9.79
4	C1-N2-C3-O4 -106°; N2-C3-O4-C5 56°; C3-O4-C5-O6 70°; O4-C5-O6-H31 61°; O4-C5-C7-N8 -178°; C9 on C13 equatorial; C7 on C18 equatorial	13.11
5	C1-N2-C3-O4 136°; N2-C3-O4-C5 -62°; C3-O4-C5-O6 81°; O4-C5-O6-H31 -50°; O4-C5-C7-N8 -59°; C9 on C13 equatorial; C7 on C18 equatorial	28.27

## CN(CO[C@@H](O)[C@@H]1N[C@H](/C=N/O)[C@H]2CCCO[C@H]21)c1ccccc1

conformer	shape	relative energy (kJ/mol)
1	C1-N2-C3-O4 81°; N2-C3-O4-C5 175°; C3-O4-C5-O6 74°; O4-C5-O6-H31 67°; O4-C5-C7-N8 71°; C9 on C13 axial; C7 on C18 equatorial	0.00
2	C1-N2-C3-O4 56°; N2-C3-O4-C5 85°; C3-O4-C5-O6 144°; O4-C5-O6-H31 80°; O4-C5-C7-N8 -53°; C9 on C13 equatorial; C7 on C18 axial; hydrogen bond O6-H···N11 1.97 Å	8.52
3	C1-N2-C3-O4 98°; N2-C3-O4-C5 -80°; C3-O4-C5-O6 69°; O4-C5-O6-H31 81°; O4-C5-C7-N8 -74°; C9 on C13 equatorial; C7 on C18 axial; hydrogen bond O6-H···N8 2.18 Å; hydrogen bond O6-H···N11 2.24 Å	9.81
4	C1-N2-C3-O4 73°; N2-C3-O4-C5 70°; C3-O4-C5-O6 68°; O4-C5-O6-H31 85°; O4-C5-C7-N8 60°; hydrogen bond O6-H···O17 2.11 Å	16.51
5	C1-N2-C3-O4 59°; N2-C3-O4-C5 75°; C3-O4-C5-O6 63°; O4-C5-O6-H31 78°; O4-C5-C7-N8 -72°; hydrogen bond O6-H···N8 2.13 Å	18.92